## Conformers, computed (gas phase, atoms numbered as in the SMILES, hydrogens last, ±0.004 eV)

### C[C@](CCl)(CNc1nnns1)CS(=O)(=O)COC(F)(F)F

| conformer | shape | ΔE (eV) |
| --- | --- | --- |
| 1 | C1-C2-C3-Cl4 166°; C1-C2-C5-N6 -178°; C2-C5-N6-C7 -99°; C5-N6-C7-N8 1°; C1-C2-C12-S13 75°; hydrogen bond N6-H···O15 2.16 Å | 0.000 |
| 2 | C1-C2-C3-Cl4 -62°; C1-C2-C5-N6 -66°; C2-C5-N6-C7 105°; C5-N6-C7-N8 -10°; C1-C2-C12-S13 166°; hydrogen bond N6-H···O15 2.11 Å | 0.024 |
| 3 | C1-C2-C3-Cl4 -172°; C1-C2-C5-N6 70°; C2-C5-N6-C7 -107°; C5-N6-C7-N8 9°; C1-C2-C12-S13 -48° | 0.043 |
| 4 | C1-C2-C3-Cl4 -176°; C1-C2-C5-N6 -157°; C2-C5-N6-C7 149°; C5-N6-C7-N8 167°; C1-C2-C12-S13 65° | 0.088 |
| 5 | C1-C2-C3-Cl4 -177°; C1-C2-C5-N6 65°; C2-C5-N6-C7 -109°; C5-N6-C7-N8 -170°; C1-C2-C12-S13 48° | 0.111 |

### OB(O)[C@H]1CC[C@H](O)C1

| conformer | shape | ΔE (eV) |
| --- | --- | --- |
| 1 | H10-O1-B2-O3 -180°; O1-B2-O3-H11 1°; O1-B2-C4-C5 144°; C6-C7-O8-H18 58° | 0.000 |
| 2 | H10-O1-B2-O3 179°; O1-B2-O3-H11 -178°; O1-B2-C4-C5 157°; C6-C7-O8-H18 179° | 0.104 |
| 3 | H10-O1-B2-O3 180°; O1-B2-O3-H11 180°; O1-B2-C4-C5 -125°; C6-C7-O8-H18 67° | 0.158 |
| 4 | H10-O1-B2-O3 0°; O1-B2-O3-H11 0°; O1-B2-C4-C5 53°; C6-C7-O8-H18 -64° | 0.190 |

### OB(O)[C@H]1CC[C@@H](O)C1

| conformer | shape | ΔE (eV) |
| --- | --- | --- |
| 1 | H10-O1-B2-O3 -179°; O1-B2-O3-H11 0°; O1-B2-C4-C5 -70°; C6-C7-O8-H18 -57°; hydrogen bond O1-H···O8 1.88 Å | 0.000 |
| 2 | H10-O1-B2-O3 -180°; O1-B2-O3-H11 1°; O1-B2-C4-C5 5°; C6-C7-O8-H18 67° | 0.270 |
| 3 | H10-O1-B2-O3 179°; O1-B2-O3-H11 -180°; O1-B2-C4-C5 -96°; C6-C7-O8-H18 -173° | 0.337 |
| 4 | H10-O1-B2-O3 -1°; O1-B2-O3-H11 1°; O1-B2-C4-C5 144°; C6-C7-O8-H18 -175° | 0.356 |

### CC(=O)C[C@H]1C(=O)OC[C@H]1F

| conformer | shape | ΔE (eV) |
| --- | --- | --- |
| 1 | C1-C2-C4-C5 176°; C2-C4-C5-C6 170° | 0.000 |
| 2 | C1-C2-C4-C5 -138°; C2-C4-C5-C6 75° | 0.067 |
| 3 | C1-C2-C4-C5 -172°; C2-C4-C5-C6 -56° | 0.130 |
| 4 | C1-C2-C4-C5 -177°; C2-C4-C5-C6 -55° | 0.132 |